**Conformers (computed, gas phase, atoms numbered as in the SMILES, hydrogens last, machine-learned potential, ±0.1 kcal/mol)**

**COC(=O)c1c(F)cccc1CN**

{"conformer": "1", "shape": "C1-O2-C3-O4 2°; O2-C3-C5-C6 49°; C10-C11-C12-N13 95°; C11-C12-N13-H22 -55°; hydrogen bond N13-H···O4 2.26 Å", "energy_above_the_lowest_kcal_per_mol": 0.00}
{"conformer": "2", "shape": "C1-O2-C3-O4 -2°; O2-C3-C5-C6 125°; C10-C11-C12-N13 -90°; C11-C12-N13-H22 59°", "energy_above_the_lowest_kcal_per_mol": 1.42}
{"conformer": "3", "shape": "C1-O2-C3-O4 3°; O2-C3-C5-C6 50°; C10-C11-C12-N13 -14°; C11-C12-N13-H22 -73°", "energy_above_the_lowest_kcal_per_mol": 1.47}
{"conformer": "4", "shape": "C1-O2-C3-O4 3°; O2-C3-C5-C6 52°; C10-C11-C12-N13 -9°; C11-C12-N13-H22 66°", "energy_above_the_lowest_kcal_per_mol": 2.19}

**COC(=O)c1c(SC)cccc1-c1ccccc1**

{"conformer": "1", "shape": "C1-O2-C3-O4 -1°; O2-C3-C5-C6 106°; C5-C6-S7-C8 83°; C11-C12-C13-C14 -50°", "energy_above_the_lowest_kcal_per_mol": 0.00}
{"conformer": "2", "shape": "C1-O2-C3-O4 -5°; O2-C3-C5-C6 119°; C5-C6-S7-C8 -162°; C11-C12-C13-C14 128°", "energy_above_the_lowest_kcal_per_mol": 0.57}
{"conformer": "3", "shape": "C1-O2-C3-O4 3°; O2-C3-C5-C6 88°; C5-C6-S7-C8 85°; C11-C12-C13-C14 52°", "energy_above_the_lowest_kcal_per_mol": 1.00}